Computed reaction enthalpies from bond strengths (gas phase, 298.15 K, bond dissociation enthalpies in kJ/mol, machine-learned potential, ±2 kJ/mol)

CC(=O)Nc1ccsc1 + ClCl -> CC(=O)Nc1cscc1Cl + Cl
Broken: C-H in CC(=O)Nc1ccsc1 482.8, Cl-Cl in ClCl 242.0
Formed: C-Cl in CC(=O)Nc1cscc1Cl 416.4, H-Cl in Cl 431.1
ΔH = 724.8 - 847.5 = -122.7 kJ/mol